Reaction energies (computed, gas phase, 298.15 K, ±0.02 eV)

{"reaction": "COC1COC(S)C1 + chlorine (ClCl) -> SC1CC(OCCl)CO1 + hydrogen chloride (Cl)", "type": "chlorination of a saturated carbon", "reaction_enthalpy_ev": -1.373, "gibbs_energy_of_reaction_ev": -1.350, "log10_k": 22.8}
{"reaction": "CCC[SiH2]N(C)C + chlorine (ClCl) -> CN(C)[SiH2]CCCCl + hydrogen chloride (Cl)", "type": "chlorination of a saturated carbon", "reaction_enthalpy_ev": -1.270, "gibbs_energy_of_reaction_ev": -1.245, "log10_k": 21.0}
{"reaction": "CC(=O)N1CCC(S)C1 + methane (C) -> ethane (CC) + O=CN1CCC(S)C1", "type": "exchange of groups with methane", "reaction_enthalpy_ev": 0.371, "gibbs_energy_of_reaction_ev": 0.341, "log10_k": -5.8}
{"reaction": "CSC=CC1CC1Br + hydrogen ([H][H]) -> CSC=CCCCBr", "type": "opening of the three-membered ring with hydrogen", "reaction_enthalpy_ev": -1.607, "gibbs_energy_of_reaction_ev": -1.248, "log10_k": 21.1}
{"reaction": "C#CCC1C=C1 + chlorine (ClCl) -> C#CCC1(Cl)C=C1 + hydrogen chloride (Cl)", "type": "chlorination of a saturated carbon", "reaction_enthalpy_ev": -1.482, "gibbs_energy_of_reaction_ev": -1.451, "log10_k": 24.5}
{"reaction": "CSCC(C)(C)C + chlorine (ClCl) -> CSC(Cl)C(C)(C)C + hydrogen chloride (Cl)", "type": "chlorination of a saturated carbon", "reaction_enthalpy_ev": -1.293, "gibbs_energy_of_reaction_ev": -1.274, "log10_k": 21.5}